Calculated heats of reaction (gas phase, 298.15 K, ±2 kJ/mol):

reaction                                                                             type                                                          ΔH (kJ/mol)
NC(=O)n1nnnc1F -> N#Cn1nnnc1F + water (O)                                            reverse of the addition of water to the C≡N bond              173.1
OCC=CCF + water (O) -> OCCC(O)CF                                                     reverse of the loss of water                                  -58.7
C=CC(O)CF + water (O) -> OCCC(O)CF                                                   reverse of the loss of water                                  -46.3
hydrogen cyanide (C#N) + CC=S -> N#CC=S + methane (C)                                reverse of the exchange of groups with methane                -6.1
C=S + acetonitrile (CC#N) -> N#CC=S + methane (C)                                    reverse of the exchange of groups with methane                3.3
ammonia (N) + O=C(O)c1ccc(O)s1 -> NC(=O)c1ccc(O)s1 + water (O)                       reverse of the hydrolysis of the C(=O)-N bond                 -0.3
NC(=O)c1cc(Cl)c(O)s1 + hydrogen chloride (Cl) -> NC(=O)c1ccc(O)s1 + chlorine (ClCl)  reverse of the chlorination of the aromatic ring              120.2
OC(CCl)CCCCl -> C=CCC(O)CCl + hydrogen chloride (Cl)                                 reverse of the addition of hydrogen chloride to the C=C bond  64.0
C=CCC(O)C(Cl)Cl + hydrogen chloride (Cl) -> C=CCC(O)CCl + chlorine (ClCl)            reverse of the chlorination of a saturated carbon             109.6
O=C(CC(Br)CBr)NCO -> C=CCC(=O)NCO + bromine (BrBr)                                   reverse of the addition of bromine to the C=C bond            122.1
C=CCC(=O)NC=O + hydrogen ([H][H]) -> C=CCC(=O)NCO                                    reverse of the loss of hydrogen from the alcohol              -44.2
C=Cc1cocc1O -> C#Cc1cocc1O + hydrogen ([H][H])                                       reverse of the hydrogenation of the C#C bond to C=C           167.9
C#Cc1c(O)coc1Cl + hydrogen chloride (Cl) -> C#Cc1cocc1O + chlorine (ClCl)            reverse of the chlorination of the aromatic ring              110.7
CC(Cl)C(=O)CC#N -> C=CC(=O)CC#N + hydrogen chloride (Cl)                             reverse of the addition of hydrogen chloride to the C=C bond  60.7
ethylene (C=C) + CC(=O)CC#N -> C=CC(=O)CC#N + methane (C)                            reverse of the exchange of groups with methane                -17.6